## Bond dissociation enthalpies (computed, gas phase, 298.15 K, machine-learned potential, ±0.5 kcal/mol)

### CC=Cc1ccc(F)cc1

{"bond": "C-F", "radicals_formed": "CC=Cc1cc[c]cc1 + [F] (fluorine atom)", "bond_dissociation_enthalpy_kcal_per_mol": 126.7}
{"bond": "C-C", "radicals_formed": "[CH]=CC + Fc1cc[c]cc1", "bond_dissociation_enthalpy_kcal_per_mol": 117.2}
{"bond": "C-H", "radicals_formed": "CC=Cc1c[c]c(F)cc1 + [H] (hydrogen atom)", "bond_dissociation_enthalpy_kcal_per_mol": 114.9}
{"bond": "C-H", "radicals_formed": "CC=Cc1[c]cc(F)cc1 + [H] (hydrogen atom)", "bond_dissociation_enthalpy_kcal_per_mol": 112.2}
{"bond": "C-H", "radicals_formed": "C[C]=Cc1ccc(F)cc1 + [H] (hydrogen atom)", "bond_dissociation_enthalpy_kcal_per_mol": 107.7}
{"bond": "C-H", "radicals_formed": "CC=[C]c1ccc(F)cc1 + [H] (hydrogen atom)", "bond_dissociation_enthalpy_kcal_per_mol": 104.6}
{"bond": "C-C", "radicals_formed": "[CH3] (methyl radical) + [CH]=Cc1ccc(F)cc1", "bond_dissociation_enthalpy_kcal_per_mol": 101.5}
{"bond": "C-H", "radicals_formed": "[CH2]C=Cc1ccc(F)cc1 + [H] (hydrogen atom)", "bond_dissociation_enthalpy_kcal_per_mol": 82.9}

### O=C(O)c1cccnc1C1CC1

{"bond": "C-H", "radicals_formed": "O=C(O)c1c[c]cnc1C1CC1 + [H] (hydrogen atom)", "bond_dissociation_enthalpy_kcal_per_mol": 114.1}
{"bond": "C-H", "radicals_formed": "O=C(O)c1[c]ccnc1C1CC1 + [H] (hydrogen atom)", "bond_dissociation_enthalpy_kcal_per_mol": 112.6}
{"bond": "C-C", "radicals_formed": "O=C(O)c1[c]nccc1 + [CH]1CC1", "bond_dissociation_enthalpy_kcal_per_mol": 109.2}
{"bond": "C-H", "radicals_formed": "O=C(O)c1cccnc1C1[CH]C1 + [H] (hydrogen atom)", "bond_dissociation_enthalpy_kcal_per_mol": 108.8}
{"bond": "O-H", "radicals_formed": "[O]C(=O)c1cccnc1C1CC1 + [H] (hydrogen atom)", "bond_dissociation_enthalpy_kcal_per_mol": 108.2}
{"bond": "C-O", "radicals_formed": "O=[C]c1cccnc1C1CC1 + [OH] (hydroxyl radical)", "bond_dissociation_enthalpy_kcal_per_mol": 107.0}
{"bond": "C-H", "radicals_formed": "O=C(O)c1cc[c]nc1C1CC1 + [H] (hydrogen atom)", "bond_dissociation_enthalpy_kcal_per_mol": 106.6}
{"bond": "C-C", "radicals_formed": "O=[C]O + [c]1cccnc1C1CC1", "bond_dissociation_enthalpy_kcal_per_mol": 103.7}
{"bond": "C-H", "radicals_formed": "O=C(O)c1cccnc1[C]1CC1 + [H] (hydrogen atom)", "bond_dissociation_enthalpy_kcal_per_mol": 101.2}

### C#CC=[N+]=[N-]

{"bond": "C-C", "radicals_formed": "[C]#C + [CH]=[N+]=[N-]", "bond_dissociation_enthalpy_kcal_per_mol": 123.4}
{"bond": "C-H", "radicals_formed": "[C]#CC=[N+]=[N-] + [H] (hydrogen atom)", "bond_dissociation_enthalpy_kcal_per_mol": 118.3}
{"bond": "C-H", "radicals_formed": "C#C[C]=[N+]=[N-] + [H] (hydrogen atom)", "bond_dissociation_enthalpy_kcal_per_mol": 93.3}